Tautomeric equilibria, computed (gas phase, 298.15 K, from a machine-learned potential, ±2 kJ/mol)

tautomer A: tautomer B, ΔH (A to B) (kJ/mol), ΔG (A to B) (kJ/mol), B at equilibrium (%)
C#Cc1ccccc1C(=N)O: C#Cc1ccccc1C(N)=O, -49.6, -50.9, >99
C#Cc1ccccc1OC(=C)O: C#Cc1ccccc1OC(C)=O, -104.0, -105.8, >99
C=Cc1ccccc1C(=C)O: C=Cc1ccccc1C(C)=O, -45.5, -45.6, >99
C=CC1=CC=CCC1=O: C=Cc1ccccc1O, -70.8, -69.1, >99
C=CC1=CC=CCC1=S: C=Cc1ccccc1S, -105.4, -104.8, >99
CC(O)=Nc1ccccc1C: CC(=O)Nc1ccccc1C, -39.8, -41.0, >99
C=C(O)Nc1ccccc1C: CC(=O)Nc1ccccc1C, -99.7, -101.9, >99